Geometry, calculated (isolated molecules, Å, at the energy minimum)

35
C12H18N2O2S
C -2.491 -1.690 1.624
H 0.739 1.491 -2.019
H 1.300 0.322 1.435
H -1.766 -2.914 -1.442
S 0.780 -1.701 -0.340
C 1.958 2.759 0.754
H 1.389 -0.084 -2.384
O 0.507 -2.321 -1.596
C -2.341 -2.529 -0.614
H -2.018 -1.408 2.560
C -4.412 -1.907 0.424
C -1.708 -2.162 0.570
C 2.661 1.142 -1.129
H 2.552 2.263 1.527
H 0.084 2.613 1.770
C 0.440 0.706 0.880
H 1.961 3.823 0.999
N -3.815 -1.569 1.569
N -0.312 -2.291 0.752
C 0.392 0.040 -0.497
C 2.640 2.573 -0.596
O 2.047 -1.857 0.299
H 2.146 3.209 -1.337
H 3.666 2.938 -0.514
H -0.082 2.635 0.032
H -5.488 -1.795 0.396
C 0.526 2.235 0.847
H 0.011 -2.139 1.697
H 3.083 0.459 -0.389
C -3.719 -2.384 -0.682
H -0.637 0.029 -0.866
H -0.454 0.407 1.429
H 3.329 1.110 -1.990
C 1.286 0.651 -1.585
H -4.254 -2.655 -1.581

Structure: O=S(=O)(Nc1cccnc1)C1CCCCCC1

23
C11H9NO2
H 1.792 3.648 0.192
O 2.566 -1.703 0.826
C -2.308 -0.996 0.307
C 1.083 0.533 -0.137
C 1.815 2.885 -0.587
C 0.082 -0.447 0.096
H -3.334 -0.653 0.320
H -0.423 -3.794 0.564
H -2.634 1.622 -0.094
C 0.755 1.850 -0.344
C -1.595 1.323 -0.104
C -0.607 2.241 -0.321
H 2.120 0.240 -0.141
H -0.860 3.281 -0.482
C -0.680 -2.753 0.449
C -2.018 -2.325 0.477
C 0.324 -1.835 0.280
H -2.806 -3.047 0.630
H 2.806 2.438 -0.597
C -1.282 -0.045 0.104
O 1.862 -3.479 -0.194
N 1.689 -2.373 0.299
H 1.654 3.388 -1.541

Structure: Cc1ccc2cccc([N+](=O)[O-])c2c1

43
C14H24N2OSSi
C 0.369 3.974 1.346
H -1.008 -0.082 0.109
H 1.262 3.620 0.829
C -0.217 0.758 3.075
C -0.429 -1.112 1.837
H -2.428 3.626 2.983
H -1.615 3.491 -1.222
H -2.844 4.483 1.497
H 3.441 -1.986 -3.056
C -1.383 2.543 -0.733
C 2.655 -2.474 -1.041
H -1.644 -0.022 -3.126
H 1.453 -0.954 -0.020
H -0.031 1.427 3.900
C -1.159 -0.982 -2.980
H 2.817 -3.512 -0.754
N 0.840 -2.899 0.599
O -0.698 -1.044 -1.642
C 2.524 -2.336 -2.589
S 0.298 -1.164 -4.126
H 0.128 -2.914 -1.913
H -0.626 -3.216 2.027
H -1.210 -2.569 0.505
H 0.613 4.061 2.406
N -0.774 -0.023 1.089
C 1.321 -1.971 -0.412
C -0.650 1.142 1.814
H 0.133 4.972 0.974
H -2.232 1.876 -0.893
H -0.515 2.112 -1.236
H 2.249 -3.287 -3.044
C -0.078 -0.652 3.090
H 1.554 -2.982 1.315
C -2.586 3.506 1.910
H 3.493 -1.888 -0.668
H 1.709 -0.366 -2.372
Si -1.061 2.802 1.094
H -3.441 2.843 1.775
H 0.228 -1.267 3.921
C 1.372 -1.355 -2.692
C 0.435 -1.896 -1.639
H -1.850 -1.800 -3.187
C -0.414 -2.486 1.247

Structure: C[Si](C)(C)c1ccc(CN[C@H]2CC[C@H]3SCO[C@@H]32)[nH]1

18
C7H8N2O
C 0.932 -0.114 -0.931
C -0.473 0.123 1.085
H 0.872 2.471 1.014
H -0.435 -1.796 -0.808
H 1.379 2.319 -0.683
C -1.846 0.107 0.566
N 0.487 0.631 0.118
O 1.541 0.352 -1.873
H -0.188 -0.872 1.420
C 0.638 -1.617 -0.888
C -2.956 0.088 0.097
C 1.315 -2.298 0.212
H -3.937 0.075 -0.309
C 0.605 2.077 0.036
H -0.337 2.525 -0.287
N 1.837 -2.818 1.103
H -0.423 0.766 1.963
H 0.989 -2.020 -1.834

Structure: C#CCN(C)C(=O)CC#N